Relaxed molecules, computed positions (Å). Atoms in the order of the SMILES, hydrogens last

CC(C)(C)[C@@H]1C=C[C@H]([C@H]2CO2)C=C1

atom x y z
C1 -1.162 -1.110 -1.017
C2 -1.025 0.306 -1.570
C3 -2.405 0.956 -1.649
C4 -0.444 0.247 -2.982
C5 -0.095 1.171 -0.660
C6 1.311 0.647 -0.613
C7 1.912 0.204 0.492
C8 1.257 0.185 1.840
C9 1.073 -1.238 2.316
C10 2.086 -1.904 3.131
O11 0.879 -1.407 3.721
C12 -0.055 0.910 1.834
C13 -0.650 1.348 0.724
H14 -0.193 -1.607 -0.971
H15 -1.816 -1.700 -1.660
H16 -1.589 -1.099 -0.014
H17 -3.028 0.422 -2.368
H18 -2.330 1.995 -1.976
H19 -2.919 0.935 -0.688
H20 0.502 -0.292 -3.009
H21 -0.279 1.250 -3.380
H22 -1.136 -0.270 -3.648
H23 -0.068 2.158 -1.141
H24 1.866 0.641 -1.544
H25 2.931 -0.162 0.437
H26 1.920 0.661 2.571
H27 0.419 -1.850 1.702
H28 2.981 -1.357 3.401
H29 2.173 -2.982 3.112
H30 -0.526 1.066 2.797
H31 -1.593 1.873 0.812

Double bonds: C6=C7, C12=C13

C=CCOC(=N)CO

atom x y z
C1 2.633 -1.278 -0.305
C2 2.090 -0.576 -1.297
C3 0.762 0.099 -1.257
O4 0.148 -0.135 0.008
C5 -1.063 0.422 0.172
N6 -1.613 1.139 -0.712
C7 -1.619 0.050 1.526
O8 -2.824 0.721 1.814
H9 3.604 -1.734 -0.422
H10 2.121 -1.409 0.635
H11 2.623 -0.458 -2.233
H12 0.864 1.175 -1.414
H13 0.107 -0.272 -2.048
H14 -2.527 1.425 -0.370
H15 -1.838 -1.016 1.529
H16 -0.853 0.231 2.281
H17 -2.615 1.615 2.088

Double bonds: C1=C2, C5=N6

O=C[C@H](CBr)c1ccc([N+](=O)[O-])cc1

atom x y z
O1 -0.597 3.501 -0.980
C2 -0.381 2.788 -0.032
C3 0.766 1.795 0.035
C4 1.659 1.948 -1.182
Br5 3.235 0.827 -1.023
C6 0.190 0.406 0.183
C7 -0.736 -0.064 -0.751
C8 -1.268 -1.340 -0.642
C9 -0.862 -2.133 0.421
N10 -1.426 -3.484 0.550
O11 -1.070 -4.156 1.506
O12 -2.216 -3.851 -0.306
C13 0.050 -1.698 1.366
C14 0.575 -0.419 1.238
H15 -1.034 2.807 0.856
H16 1.336 2.029 0.938
H17 2.013 2.967 -1.287
H18 1.155 1.648 -2.095
H19 -1.046 0.572 -1.570
H20 -1.983 -1.722 -1.352
H21 0.339 -2.353 2.172
H22 1.299 -0.063 1.958

Double bonds: O1=C2, N10=O11
Aromatic bonds: C6:C7, C6:C14, C7:C8, C8:C9, C9:C13, C13:C14

CC#C[SiH2]C

atom x y z
C1 0.022 -2.940 0.558
C2 0.260 -1.520 0.325
C3 0.461 -0.338 0.134
Si4 0.745 1.436 -0.154
C5 -0.855 2.291 -0.568
H6 0.149 -3.182 1.611
H7 -0.990 -3.212 0.264
H8 0.719 -3.544 -0.018
H9 1.337 2.023 1.063
H10 1.710 1.585 -1.260
H11 -1.299 1.865 -1.467
H12 -0.690 3.354 -0.738
H13 -1.569 2.182 0.248

Triple bond: C2#C3